## Heats of reaction, calculated (isolated molecules, 298.15 K, ±2 to 5 kJ/mol)

| reaction | type | reaction enthalpy (kJ/mol) |
| --- | --- | --- |
| COC(=O)c1nc2c(Sc3ncccn3)cc(C#N)nc2[nH]1 + methane (C) -> hydrogen cyanide (C#N) + COC(=O)c1nc2c(Sc3ncccn3)cc(C)nc2[nH]1 | exchange of groups with methane | 18 |
| COC(=O)c1nc2c(Sc3ncccn3)cc(C#N)nc2[nH]1 + nitric acid (O[N+](=O)[O-]) -> COC(=O)c1nc2c(Sc3ncc([N+](=O)[O-])cn3)cc(C#N)nc2[nH]1 + water (O) | nitration of the aromatic ring with nitric acid | -110 |
| COC(=O)c1nc2c(Sc3ncccn3)cc(C#N)nc2[nH]1 + hydrogen peroxide (OO) -> COC(=O)c1nc2c(S(=O)c3ncccn3)cc(C#N)nc2[nH]1 + water (O) | oxidation of the sulfur atom with hydrogen peroxide | -173 |
| COC(=O)c1nc2c(Sc3ncccn3)cc(C#N)nc2[nH]1 + nitric acid (O[N+](=O)[O-]) -> COC(=O)c1nc2c(Sc3nccc([N+](=O)[O-])n3)cc(C#N)nc2[nH]1 + water (O) | nitration of the aromatic ring with nitric acid | -114 |
| O=[N+]([O-])c1ccc(CC=S)cc1 + nitric acid (O[N+](=O)[O-]) -> O=[N+]([O-])c1ccc(CC=S)c([N+](=O)[O-])c1 + water (O) | nitration of the aromatic ring with nitric acid | -106 |
| O=[N+]([O-])c1ccc(CC=S)cc1 + methane (C) -> C=S + CCc1ccc([N+](=O)[O-])cc1 | exchange of groups with methane | 29 |
| O=[N+]([O-])c1ccc(CC=S)cc1 + chlorine (ClCl) -> O=[N+]([O-])c1ccc(C(Cl)C=S)cc1 + hydrogen chloride (Cl) | chlorination of a saturated carbon | -113 |
| O=[N+]([O-])c1ccc(CC=S)cc1 + 3 hydrogen ([H][H]) -> Nc1ccc(CC=S)cc1 + 2 water (O) | reduction of the nitro group with hydrogen | -460 |
| O=CCC=Cc1cccc(C2CC2)c1 + hydrogen ([H][H]) -> O=CCCCc1cccc(C2CC2)c1 | hydrogenation of the C=C bond | -112 |
| O=CCC=Cc1cccc(C2CC2)c1 + chlorine (ClCl) -> O=CCC=Cc1cccc(C2(Cl)CC2)c1 + hydrogen chloride (Cl) | chlorination of a saturated carbon | -119 |
| O=CCC=Cc1cccc(C2CC2)c1 + water (O) -> OC(O)CC=Cc1cccc(C2CC2)c1 | hydration of the carbonyl group | -35 |
| O=CCC=Cc1cccc(C2CC2)c1 + hydrogen ([H][H]) -> CC(C)c1cccc(C=CCC=O)c1 | opening of the three-membered ring with hydrogen | -153 |
| C=CCNCOC + 1,3-butadiene (C=CC=C) -> COCNCC1CC=CCC1 | Diels-Alder reaction with 1,3-butadiene | -166 |
| C=CCNCOC + water (O) -> COCNCCCO | addition of water to the C=C bond | -43 |
| C=CCNCOC + water (O) -> COCNCC(C)O | addition of water to the C=C bond | -56 |
| C=CCNCOC + hydrogen ([H][H]) -> CCCNCOC | hydrogenation of the C=C bond | -127 |
| O=C(O)c1cccc(NCc2ccccc2)c1 -> c1ccc(CNc2ccccc2)cc1 + carbon dioxide (O=C=O) | loss of carbon dioxide | -14 |
| O=C(O)c1cccc(NCc2ccccc2)c1 + methylamine (CN) -> CNC(=O)c1cccc(NCc2ccccc2)c1 + water (O) | condensation of the acid with methylamine | -26 |
| O=C(O)c1cccc(NCc2ccccc2)c1 + methane (C) -> Cc1cccc(NCc2ccccc2)c1 + formic acid (O=CO) | exchange of groups with methane | 44 |
| O=C(O)c1cccc(NCc2ccccc2)c1 + chlorine (ClCl) -> O=C(O)c1cccc(NC(Cl)c2ccccc2)c1 + hydrogen chloride (Cl) | chlorination of a saturated carbon | -134 |
| Fc1ccc(-c2cnco2)cc1 + chlorine (ClCl) -> Fc1ccc(-c2cnc(Cl)o2)cc1 + hydrogen chloride (Cl) | chlorination of the aromatic ring | -108 |
| Fc1ccc(-c2cnco2)cc1 + nitric acid (O[N+](=O)[O-]) -> O=[N+]([O-])c1ncc(-c2ccc(F)cc2)o1 + water (O) | nitration of the aromatic ring with nitric acid | -83 |
| Fc1ccc(-c2cnco2)cc1 + nitric acid (O[N+](=O)[O-]) -> O=[N+]([O-])c1cc(F)ccc1-c1cnco1 + water (O) | nitration of the aromatic ring with nitric acid | -96 |
| Fc1ccc(-c2cnco2)cc1 + chlorine (ClCl) -> Fc1ccc(-c2ocnc2Cl)cc1 + hydrogen chloride (Cl) | chlorination of the aromatic ring | -111 |